# Dissociation curves of CC(=O)[SiH2]CS and water, O, O···H, computed (gas phase, molecules kept rigid in the shapes that they have in contact, zero with the same shapes far apart, ±0.004 eV)

| distance (Å) | interaction energy (eV) |
| --- | --- |
| 1.48 | -0.147 |
| 1.68 | -0.336 |
| 1.88 | -0.376 |
| 2.08 | -0.355 |
| 2.28 | -0.309 |
| 2.58 | -0.234 |
| 2.88 | -0.169 |
| 3.38 | -0.092 |
| 3.88 | -0.049 |
| 4.88 | -0.014 |
| 5.88 | -0.005 |
| 7.88 | -0.003 |